Reaction enthalpies from bond strengths, calculated (gas phase, 298.15 K, bond dissociation enthalpies in kJ/mol, from a machine-learned potential, ±2 kJ/mol):

NCOC(=O)C(O)Cl + ClCl → NCOC(=O)C(O)(Cl)Cl + Cl: ΔH -104 kJ/mol
  broken: C-H in NCOC(=O)C(O)Cl 376, Cl-Cl in ClCl 242
  formed: C-Cl in NCOC(=O)C(O)(Cl)Cl 291, H-Cl in Cl 431

OB(O)C1NC1c1ccncc1 + Br → OB(O)C1NC1Br + c1ccncc1: ΔH 42 kJ/mol
  broken: C-C in OB(O)C1NC1c1ccncc1 458, Br-H in Br 365
  formed: C-Br in OB(O)C1NC1Br 313, C-H in c1ccncc1 468

Cc1ccc(C(=N)C[N+](=O)[O-])cc1 + CCl → CC(=N)c1ccc(C)cc1 + O=[N+]([O-])CCl: ΔH 14 kJ/mol
  broken: C-C in Cc1ccc(C(=N)C[N+](=O)[O-])cc1 359, C-Cl in CCl 350
  formed: C-C in CC(=N)c1ccc(C)cc1 372, C-Cl in O=[N+]([O-])CCl 323